Distorted molecules: calculated positions (Å), displacements from the relaxed shape (Å), forces (eV/Å, ±0.009) and work on the way back, half of force times distance (eV); atoms in the order of the SMILES, hydrogens last

**FCc1cccc(/C=C/S)c1**

F1: at (-0.517, -1.195, 3.115); moved by (-0.118, 0.043, 0.034); force (1.396, -2.079, -0.420); work (0.134)
C2: at (0.282, -2.117, 2.254); moved by (-0.019, -0.094, 0.072); force (-0.168, 11.901, -1.448); work (0.610)
C3: at (0.332, -1.222, 0.904); moved by (-0.052, 0.147, 0.071); force (8.696, -24.501, 2.189); work (1.949)
C4: at (0.885, -2.146, -0.270); moved by (-0.107, -0.082, -0.055); force (1.573, 1.041, 1.303); work (0.163)
C5: at (1.114, -1.574, -1.502); moved by (0.016, -0.102, -0.039); force (-4.895, 4.309, 8.012); work (0.415)
C6: at (0.589, -0.202, -1.651); moved by (-0.004, -0.010, 0.022); force (2.626, -3.787, -2.562); work (0.014)
C7: at (0.065, 0.557, -0.759); moved by (0.090, 0.045, -0.120); force (-2.354, -1.617, 6.588); work (0.538)
C8: at (-0.483, 1.812, -0.993); moved by (0.065, -0.040, -0.079); force (-4.450, 2.427, 7.103); work (0.474)
C9: at (-1.346, 2.669, -0.111); moved by (-0.088, 0.066, -0.048); force (4.390, -7.583, 0.173); work (0.448)
S10: at (-1.742, 4.234, -0.257); moved by (0.149, 0.029, 0.101); force (0.031, 2.492, -3.467); work (0.137)
C11: at (-0.120, -0.213, 0.729); moved by (-0.002, -0.117, 0.108); force (-8.029, 23.012, -6.097); work (1.667)
H12: at (1.244, -2.117, 2.544); moved by (-0.053, 0.065, -0.053); force (2.989, -0.448, 1.781); work (0.141)
H13: at (-0.183, -2.917, 2.164); moved by (0.027, 0.067, 0.047); force (-4.137, -7.217, -0.746); work (0.315)
H14: at (1.422, -3.107, 0.034); moved by (0.039, -0.047, 0.085); force (-1.159, 1.238, -0.509); work (0.073)
H15: at (1.537, -2.021, -2.209); moved by (-0.032, -0.017, 0.067); force (3.389, -3.579, -5.853); work (0.220)
H16: at (0.716, 0.181, -2.598); moved by (0.042, -0.085, 0.053); force (0.208, 0.924, -2.139); work (0.092)
H17: at (-0.388, 2.325, -1.797); moved by (-0.056, 0.081, 0.105); force (1.356, 2.515, -5.909); work (0.246)
H18: at (-1.415, 2.157, 0.881); moved by (0.095, -0.093, -0.048); force (-0.619, 1.052, -0.647); work (0.063)
H19: at (-1.275, 4.217, -1.695); moved by (0.145, -0.116, -0.091); force (-0.943, 0.562, 2.566); work (0.218)
H20: at (-0.563, 0.486, 1.440); moved by (0.014, 0.064, -0.010); force (0.099, -0.663, 0.084); work (0.021)

Sum of the work: 7.937 eV. Energy above the relaxed shape: 7.381 eV

**O=CCOC(=O)OCCF**

O1: at (0.477, 3.093, 0.340); moved by (0.221, 0.002, 0.052); force (-4.226, 3.427, -9.655); work (0.715)
C2: at (0.716, 2.679, 1.325); moved by (-0.122, -0.053, 0.049); force (9.227, -0.403, 9.697); work (0.315)
C3: at (0.590, 1.399, 2.015); moved by (0.025, -0.029, 0.029); force (-10.209, 5.980, -1.391); work (0.234)
O4: at (-0.496, 0.813, 1.289); moved by (-0.030, 0.125, -0.077); force (-1.578, 2.180, 6.725); work (0.099)
C5: at (-0.095, 0.181, 0.375); moved by (0.009, 0.053, 0.169); force (2.185, -7.333, -11.312); work (1.140)
O6: at (1.009, 0.122, -0.246); moved by (-0.002, 0.004, -0.002); force (-2.886, 0.773, 2.948); work (-0.001)
O7: at (-1.211, -0.643, -0.148); moved by (-0.030, -0.217, 0.186); force (2.494, 3.663, -0.961); work (0.524)
C8: at (-0.959, -0.856, -1.611); moved by (-0.008, 0.214, -0.018); force (-6.911, -9.377, 6.097); work (1.031)
C9: at (-0.376, -2.455, -1.397); moved by (-0.049, -0.028, 0.033); force (3.054, 4.568, 1.101); work (0.121)
F10: at (-1.127, -3.314, -0.676); moved by (0.089, -0.031, 0.126); force (-0.597, 0.112, -0.688); work (0.072)
H11: at (1.776, 3.304, 1.943); moved by (0.150, -0.044, 0.200); force (-2.494, -1.086, -0.485); work (0.212)
H12: at (0.069, 1.735, 2.863); moved by (-0.154, 0.097, -0.135); force (0.090, -0.294, 2.009); work (0.157)
H13: at (1.409, 0.985, 2.091); moved by (-0.083, 0.130, 0.054); force (7.793, -4.754, 0.691); work (0.614)
H14: at (-0.291, -0.445, -2.128); moved by (0.022, -0.001, 0.086); force (5.418, 4.255, -3.267); work (0.083)
H15: at (-1.957, -0.978, -2.117); moved by (-0.020, 0.183, -0.078); force (0.967, 0.676, 0.724); work (-0.024)
H16: at (0.606, -2.163, -0.677); moved by (0.029, 0.213, 0.153); force (-2.364, -1.181, -2.351); work (0.340)
H17: at (-0.107, -2.724, -2.411); moved by (-0.013, 0.115, 0.000); force (0.035, -1.208, 0.120); work (0.070)

Sum of the work: 5.699 eV. Energy above the relaxed shape: 5.995 eV

**CC#Cc1ncccc1OC(C)=O**

C1: at (-3.623, -0.158, 0.315); moved by (0.061, -0.100, -0.081); force (1.700, 6.988, 3.110); work (0.424)
C2: at (-2.247, -0.455, 0.238); moved by (0.042, 0.022, -0.104); force (-0.349, -0.373, -0.178); work (0.002)
C3: at (-1.142, -0.909, 0.313); moved by (-0.002, -0.063, -0.004); force (2.439, 1.195, -0.966); work (0.038)
C4: at (0.303, -1.134, 0.226); moved by (0.066, 0.100, -0.048); force (-2.893, -1.954, 1.311); work (0.225)
N5: at (0.541, -2.274, 0.759); moved by (-0.047, 0.131, -0.063); force (4.269, -3.573, 1.645); work (0.386)
C6: at (1.955, -2.721, 0.745); moved by (0.082, 0.032, -0.031); force (-7.506, -5.951, 3.718); work (0.461)
C7: at (2.791, -2.055, 0.074); moved by (-0.075, -0.080, -0.120); force (8.325, 3.452, -0.623); work (0.413)
C8: at (2.559, -0.734, -0.290); moved by (0.052, 0.029, 0.088); force (-0.671, 2.150, -2.405); work (0.092)
C9: at (1.239, -0.328, -0.386); moved by (0.062, 0.069, -0.053); force (4.736, -9.614, 6.478); work (0.357)
O10: at (0.814, 0.563, -0.998); moved by (0.050, -0.208, -0.047); force (-5.204, 14.306, -7.316); work (1.446)
C11: at (0.329, 1.810, -0.222); moved by (-0.126, -0.003, -0.104); force (6.304, -7.023, 8.679); work (0.838)
C12: at (-0.047, 2.854, -0.987); moved by (0.110, -0.077, -0.084); force (-10.128, 2.330, 6.696); work (0.928)
O13: at (0.641, 1.690, 1.043); moved by (-0.016, -0.103, -0.017); force (-2.441, 1.282, -6.481); work (-0.009)
H14: at (-3.983, -0.229, 1.317); moved by (0.086, -0.080, -0.093); force (0.017, -0.122, 1.048); work (0.043)
H15: at (-4.261, -0.654, -0.187); moved by (0.034, 0.023, 0.072); force (-3.922, -3.884, -4.151); work (0.261)
H16: at (-3.877, 0.996, 0.074); moved by (-0.088, 0.018, -0.008); force (0.817, -2.389, 0.304); work (0.059)
H17: at (2.156, -3.865, 1.261); moved by (0.039, -0.160, 0.033); force (-0.676, 3.691, -1.608); work (0.335)
H18: at (3.923, -2.244, 0.211); moved by (0.031, 0.067, 0.021); force (-1.844, -0.424, -0.669); work (0.050)
H19: at (3.274, 0.003, -0.767); moved by (0.045, 0.113, 0.080); force (-0.455, -1.419, 0.700); work (0.062)
H20: at (-1.172, 2.550, -1.259); moved by (-0.046, -0.054, 0.018); force (2.221, 0.974, -0.060); work (0.078)
H21: at (-0.174, 3.765, -0.197); moved by (0.104, -0.031, 0.066); force (0.169, -2.059, -1.898); work (0.022)
H22: at (0.457, 3.173, -1.686); moved by (-0.009, 0.002, 0.075); force (5.091, 2.416, -7.334); work (0.296)

Sum of the work: 6.805 eV. Energy above the relaxed shape: 6.635 eV

**Nc1ccc(CO/C=C\[C@@H]2CO2)cc1**

N1: at (2.542, 3.729, -1.098); moved by (0.000, 0.000, 0.000); force (0.556, 8.315, -1.886); work (0.000)
C2: at (1.972, 2.812, -0.498); moved by (-0.237, 0.335, 0.081); force (8.326, -13.429, -2.336); work (3.331)
C3: at (3.003, 1.363, -0.849); moved by (0.000, 0.000, 0.000); force (-2.186, 0.920, 1.127); work (0.000)
C4: at (2.628, 0.107, -0.388); moved by (0.000, 0.000, 0.000); force (1.365, 1.788, -1.101); work (0.000)
C5: at (1.467, -0.068, 0.360); moved by (0.000, 0.000, 0.000); force (-1.762, 0.803, 0.939); work (0.000)
C6: at (1.093, -1.424, 0.890); moved by (0.000, 0.000, 0.000); force (-0.030, 0.059, -0.004); work (0.000)
O7: at (-0.313, -1.651, 0.892); moved by (0.000, 0.000, 0.000); force (-0.028, -0.038, 0.017); work (0.000)
C8: at (-0.865, -1.708, -0.349); moved by (0.000, 0.000, 0.000); force (0.004, 0.002, 0.012); work (0.000)
C9: at (-2.185, -1.662, -0.539); moved by (0.000, 0.000, 0.000); force (0.003, 0.001, 0.001); work (0.000)
C10: at (-3.157, -1.488, 0.550); moved by (0.000, 0.000, 0.000); force (0.005, -0.006, -0.037); work (0.000)
C11: at (-4.510, -2.040, 0.455); moved by (0.000, 0.000, 0.000); force (-0.011, -0.009, 0.024); work (0.000)
O12: at (-4.288, -0.647, 0.251); moved by (0.000, 0.000, 0.000); force (-0.010, 0.011, 0.000); work (0.000)
C13: at (0.675, 1.048, 0.623); moved by (0.000, 0.000, 0.000); force (0.799, -2.360, -0.005); work (0.000)
C14: at (1.035, 2.302, 0.157); moved by (0.000, 0.000, 0.000); force (-6.033, 2.534, 3.103); work (0.000)
H15: at (2.147, 4.505, -0.592); moved by (0.000, 0.000, 0.000); force (0.432, 2.034, -0.841); work (0.000)
H16: at (3.525, 3.863, -1.264); moved by (0.000, 0.000, 0.000); force (-0.089, -0.775, 0.270); work (0.000)
H17: at (3.906, 1.477, -1.436); moved by (0.000, 0.000, 0.000); force (0.029, 0.215, -0.071); work (0.000)
H18: at (3.251, -0.748, -0.618); moved by (0.000, 0.000, 0.000); force (0.070, -0.051, -0.031); work (0.000)
H19: at (1.594, -2.205, 0.310); moved by (0.000, 0.000, 0.000); force (-0.003, -0.008, -0.021); work (0.000)
H20: at (1.389, -1.536, 1.933); moved by (0.000, 0.000, 0.000); force (0.018, -0.017, -0.015); work (0.000)
H21: at (-0.169, -1.815, -1.174); moved by (0.000, 0.000, 0.000); force (-0.001, 0.006, -0.001); work (0.000)
H22: at (-2.563, -1.744, -1.548); moved by (0.000, 0.000, 0.000); force (0.003, -0.004, 0.016); work (0.000)
H23: at (-2.743, -1.331, 1.537); moved by (0.000, 0.000, 0.000); force (0.012, 0.002, 0.017); work (0.000)
H24: at (-4.788, -2.594, -0.433); moved by (0.000, 0.000, 0.000); force (0.001, 0.000, -0.006); work (0.000)
H25: at (-5.047, -2.293, 1.361); moved by (0.000, 0.000, 0.000); force (0.003, 0.004, -0.013); work (0.000)
H26: at (-0.240, 0.928, 1.186); moved by (0.000, 0.000, 0.000); force (0.045, 0.108, -0.055); work (0.000)
H27: at (0.400, 3.156, 0.359); moved by (0.000, 0.000, 0.000); force (-1.519, -0.103, 0.900); work (0.000)

Sum of the work: 3.331 eV. Energy above the relaxed shape: 4.141 eV

**C=C[C@@H](S/C=C\COC)C(C)C**

C1: at (3.242, 0.181, 0.510); moved by (0.015, 0.038, 0.168); force (-5.214, 1.665, -9.640); work (0.817)
C2: at (2.331, 0.175, -0.740); moved by (-0.037, -0.026, -0.064); force (4.363, 0.565, 5.654); work (0.269)
C3: at (1.054, -0.464, -0.672); moved by (0.036, -0.030, -0.004); force (-2.277, -1.042, -0.164); work (0.025)
S4: at (-0.206, 1.011, -0.787); moved by (0.056, 0.132, -0.093); force (0.967, -0.629, 1.288); work (0.074)
C5: at (0.111, 1.733, 0.855); moved by (0.064, 0.088, 0.005); force (-2.026, -0.756, -1.478); work (0.102)
C6: at (-0.907, 2.279, 1.544); moved by (-0.032, -0.030, -0.010); force (3.643, 0.942, 1.033); work (0.078)
C7: at (-2.294, 2.484, 1.261); moved by (0.022, 0.021, 0.080); force (0.175, -4.926, -2.944); work (0.168)
O8: at (-3.013, 2.187, 2.362); moved by (0.166, 0.010, 0.095); force (-2.769, -1.413, 1.763); work (0.153)
C9: at (-3.182, 0.723, 2.587); moved by (0.015, -0.076, 0.013); force (-0.133, 2.279, -3.453); work (0.110)
C10: at (0.795, -1.378, -1.953); moved by (0.011, -0.029, -0.073); force (-0.483, 2.089, 2.208); work (0.114)
C11: at (1.885, -2.436, -2.003); moved by (-0.010, -0.045, -0.030); force (1.754, 1.586, 0.044); work (0.045)
C12: at (-0.618, -2.014, -1.757); moved by (-0.046, 0.028, 0.060); force (2.260, 3.667, -5.673); work (0.171)
H13: at (3.001, -0.400, 1.243); moved by (0.017, -0.002, -0.004); force (-1.564, -3.222, 4.317); work (0.019)
H14: at (4.159, 0.546, 0.398); moved by (-0.033, -0.081, 0.104); force (3.519, 1.680, -0.204); work (0.137)
H15: at (2.503, 0.759, -1.648); moved by (-0.121, 0.007, -0.073); force (0.467, -0.179, 0.442); work (0.045)
H16: at (0.814, -1.085, 0.257); moved by (-0.066, -0.073, 0.008); force (0.510, 1.092, -1.031); work (0.061)
H17: at (1.103, 1.612, 1.226); moved by (0.027, 0.010, 0.040); force (0.573, 0.159, 0.172); work (-0.012)
H18: at (-0.579, 2.770, 2.477); moved by (-0.009, -0.022, 0.002); force (-0.238, -0.396, -0.221); work (-0.005)
H19: at (-2.527, 3.388, 0.917); moved by (0.001, -0.107, 0.014); force (-0.801, 4.080, -0.884); work (0.225)
H20: at (-2.538, 1.824, 0.292); moved by (0.019, 0.002, -0.032); force (0.071, 0.743, 1.827); work (0.028)
H21: at (-2.226, 0.492, 2.967); moved by (-0.016, 0.051, 0.087); force (1.283, -1.547, -0.462); work (0.070)
H22: at (-3.812, 0.604, 3.411); moved by (0.085, -0.062, 0.017); force (-1.560, -0.028, 0.814); work (0.059)
H23: at (-3.604, 0.288, 1.537); moved by (-0.075, 0.076, -0.176); force (1.349, 0.482, 2.800); work (0.279)
H24: at (0.830, -0.529, -2.748); moved by (0.009, 0.192, 0.029); force (-0.138, -2.145, 0.488); work (0.199)
H25: at (2.950, -2.037, -1.991); moved by (0.074, -0.102, 0.096); force (-1.350, -0.104, -0.754); work (0.081)
H26: at (1.975, -3.074, -1.164); moved by (0.059, -0.069, -0.095); force (-0.787, -0.441, 1.544); work (0.081)
H27: at (1.716, -3.121, -2.776); moved by (-0.004, -0.071, 0.045); force (0.034, -0.703, -1.626); work (0.012)
H28: at (-0.659, -2.684, -2.575); moved by (0.038, 0.015, 0.102); force (-0.711, -0.666, -1.322); work (0.086)
H29: at (-0.741, -2.607, -1.009); moved by (-0.102, 0.047, -0.094); force (-0.355, -3.013, 5.332); work (0.303)
H30: at (-1.367, -1.258, -1.859); moved by (0.030, 0.076, -0.055); force (-0.563, 0.185, 0.128); work (0.005)

Sum of the work: 3.796 eV. Energy above the relaxed shape: 3.930 eV